## Geometry (computed, gas phase, Å, at the energy minimum)

### COc1ccc(/C(C)=C/[SiH3])cc1, C10H14OSi

Rotational constants (GHz): 2.827, 0.316, 0.289

26
COc1ccc(/C(C)=C/[SiH3])cc1
C 3.4254 2.0262 2.6081
O 3.4377 1.2944 1.3979
C 2.2379 0.8695 0.9251
C 2.2762 0.1532 -0.2745
C 1.1092 -0.3217 -0.8377
C -0.1383 -0.1035 -0.2322
C -1.3901 -0.6238 -0.8277
C -2.6571 0.1057 -0.4725
C -1.4030 -1.7082 -1.6292
Si -2.9130 -2.4370 -2.4222
C -0.1551 0.6301 0.9520
C 1.0151 1.1096 1.5404
H 4.4604 2.2729 2.8190
H 2.8449 2.9448 2.5073
H 3.0193 1.4286 3.4258
H 3.2329 -0.0051 -0.7512
H 1.1602 -0.8502 -1.7792
H -2.9409 -0.0900 0.5632
H -3.4886 -0.2023 -1.1034
H -2.5295 1.1829 -0.5781
H -0.4590 -2.2168 -1.7980
H -3.8893 -2.8989 -1.4123
H -2.5103 -3.5944 -3.2448
H -3.6037 -1.4588 -3.2897
H -1.0937 0.8302 1.4491
H 0.9522 1.6626 2.4646

### CC(C)(C)C1C=CNC=C1, C9H15N

Rotational constants (GHz): 2.342, 1.063, 0.930

25
CC(C)(C)C1C=CNC=C1
C -2.0563 -0.9200 -0.4039
C -0.9256 -0.3237 0.4313
C -1.0602 1.1952 0.4603
C -1.0243 -0.8718 1.8532
C 0.4427 -0.7497 -0.1846
C 0.6062 -0.3032 -1.6157
C 1.3952 0.7213 -1.9597
N 2.1668 1.4044 -1.0253
C 2.3816 0.7730 0.1953
C 1.6238 -0.2497 0.6083
H -3.0214 -0.6978 0.0539
H -2.0649 -0.5103 -1.4136
H -1.9593 -2.0056 -0.4749
H -0.2719 1.6449 1.0642
H -0.9975 1.6112 -0.5456
H -2.0230 1.4798 0.8884
H -0.2747 -0.4246 2.5058
H -2.0063 -0.6530 2.2750
H -0.8870 -1.9552 1.8646
H 0.4397 -1.8463 -0.1568
H 0.0553 -0.8070 -2.3963
H 1.4817 1.0695 -2.9783
H 2.9129 1.9723 -1.3805
H 3.2030 1.1587 0.7807
H 1.8635 -0.7124 1.5544

### NC(=O)c1cncs1, C4H4N2OS

Rotational constants (GHz): 3.779, 1.445, 1.047

12
NC(=O)c1cncs1
N 0.6768 -2.1174 0.3537
C 0.1289 -1.0799 1.0435
O -0.1561 -1.1493 2.2240
C -0.1375 0.1463 0.2602
C -0.0018 0.4149 -1.0752
N -0.3495 1.6756 -1.4721
C -0.7521 2.3601 -0.4344
S -0.7379 1.5347 1.0653
H 1.1030 -1.9734 -0.5414
H 0.9677 -2.9108 0.8956
H 0.3376 -0.2870 -1.8219
H -1.0790 3.3862 -0.4972

### N#C[C@H](Cc1ccncc1)C(F)F, C9H8F2N2

Rotational constants (GHz): 1.256, 0.577, 0.465

21
N#C[C@H](Cc1ccncc1)C(F)F
N 2.7366 1.4291 -1.1159
C 1.5839 1.5106 -1.1221
C 0.1225 1.6030 -1.0817
C -0.4154 1.3433 0.3400
C -0.1949 -0.0667 0.8171
C -1.2084 -1.0177 0.7338
C -0.9572 -2.3150 1.1644
N 0.2147 -2.7181 1.6597
C 1.1811 -1.8001 1.7388
C 1.0292 -0.4781 1.3377
C -0.4741 0.6496 -2.1061
F -1.8262 0.7525 -2.0537
F -0.0874 1.0175 -3.3472
H -0.1595 2.6103 -1.3928
H 0.0712 2.0476 1.0136
H -1.4800 1.5690 0.3328
H -2.1814 -0.7546 0.3412
H -1.7353 -3.0654 1.1117
H 2.1252 -2.1384 2.1449
H 1.8552 0.2131 1.4308
H -0.1998 -0.3915 -1.9471

### NCc1ncc(C=O)cn1, C6H7N3O

Rotational constants (GHz): 4.132, 0.737, 0.635

17
NCc1ncc(C=O)cn1
N 0.6835 3.0214 0.9228
C 1.4479 1.8603 0.5104
C 0.6484 0.6299 0.1527
N 1.1782 -0.1890 -0.7617
C 0.4746 -1.2829 -1.0490
C -0.7408 -1.5698 -0.4443
C -1.5033 -2.7847 -0.7868
O -2.5668 -3.0733 -0.2891
C -1.1947 -0.6515 0.5005
N -0.5102 0.4450 0.8026
H 0.0187 2.7478 1.6344
H 0.1347 3.3645 0.1454
H 2.1228 1.5788 1.3225
H 2.0769 2.1111 -0.3404
H 0.8961 -1.9514 -1.7920
H -1.0348 -3.4364 -1.5447
H -2.1312 -0.8197 1.0167

### CC(C)(C)c1ccc(OO)cc1, C10H14O2

Rotational constants (GHz): 2.387, 0.472, 0.432

26
CC(C)(C)c1ccc(OO)cc1
C 2.0699 0.3406 1.4298
C 0.5550 0.1550 1.4558
C -0.0675 1.3699 2.1527
C 0.2411 -1.1076 2.2657
C -0.0297 0.0217 0.0543
C 0.7392 0.1041 -1.1012
C 0.1819 -0.0137 -2.3769
C -1.1788 -0.2218 -2.4932
O -1.8607 -0.3553 -3.6829
O -0.9538 -0.2223 -4.7952
C -1.9847 -0.3053 -1.3599
C -1.4068 -0.1844 -0.1088
H 2.4395 0.4322 2.4513
H 2.3556 1.2438 0.8901
H 2.5697 -0.5113 0.9681
H -1.1491 1.2695 2.2385
H 0.1434 2.2830 1.5959
H 0.3423 1.4767 3.1585
H 0.6765 -1.9874 1.7915
H 0.6523 -1.0193 3.2725
H -0.8325 -1.2696 2.3552
H 1.8046 0.2665 -1.0341
H 0.7994 0.0641 -3.2560
H -1.0104 -1.1137 -5.1586
H -3.0480 -0.4633 -1.4724
H -2.0484 -0.2520 0.7594